## Computed geometry (isolated molecules, Å, at the energy minimum)

52
C19H28BBrO2S
H -1.5173 0.0903 2.9132
Br 0.9873 -0.2093 -5.3410
H 1.8966 -2.2745 -3.4562
C -1.2753 -1.1268 -3.8898
H -0.2735 2.5450 -1.4867
H -1.0464 3.9400 1.1065
H 2.7667 -3.4637 0.2369
H -1.3316 -1.9740 2.0416
C 0.6718 -2.0826 1.3331
C -0.0390 3.1764 -0.6245
C -1.1951 -2.8005 -2.1501
H -4.6554 1.5178 2.1716
C 2.2316 -2.8659 -0.5045
H 0.1713 4.1758 -1.0093
C 0.8885 1.2302 0.6729
H -2.1231 3.5757 -0.2283
H 0.8994 -1.2313 -0.6124
H -0.0051 2.0343 2.4324
C -1.5363 1.8401 0.9376
C -0.2842 1.3026 1.6575
C 1.5518 -1.6635 0.1490
H -1.8241 -0.4195 -4.4930
H 2.9505 1.3151 1.3244
C -1.2432 3.2142 0.3084
H -1.7847 1.1460 0.1261
C -0.5655 -0.0217 2.3864
S 1.0898 -4.0435 -1.2918
C 0.8330 -2.1692 -3.2978
C 2.6347 -0.6327 0.4864
O -2.7839 2.6446 3.0668
H -1.6885 -3.3834 -1.3853
O -3.9634 1.3511 1.5269
H 0.1742 -0.1775 3.1747
H 2.0266 2.5419 -0.6011
C 0.0978 -1.2684 -4.0527
C -0.6374 -1.2992 1.5378
H 3.4321 -1.1260 1.0519
C -1.9173 -1.9096 -2.9377
H 1.9546 0.2788 2.3054
H 1.4852 3.2831 0.8973
H 3.0844 -0.2965 -0.4532
H 2.9597 -2.5341 -1.2455
H -1.0883 -1.0886 0.5633
H -1.9327 3.0373 3.2624
C 0.1812 -2.9314 -2.3258
H 1.2599 -2.0654 2.2570
C 1.1809 2.6097 0.0880
C 2.1433 0.5804 1.2750
H 0.3902 -3.1244 1.1685
B -2.7916 1.9465 1.8864
H 0.5436 0.6142 -0.1634
H -2.9839 -1.8080 -2.7953
SMILES: OB(O)[C@H]1CCC[C@H]2CC[C@@H](CSc3cccc(Br)c3)CCC[C@@H]21

23
C7H11N3O2
H -0.7634 1.5282 2.7492
C 2.3541 -0.7068 -1.4730
N 1.2886 1.5762 2.6349
C 2.0311 -1.4492 -2.7428
H -2.4771 1.5607 1.1783
H 1.5055 -2.3762 -2.5237
H 2.9536 -1.6892 -3.2692
H -3.5575 0.3882 -0.7427
C -3.5548 -0.0620 0.2473
N 2.3135 0.5995 0.8265
C 1.1540 0.2435 0.3169
O 1.0951 -0.4166 -0.8350
H -2.3911 0.0259 2.0632
H -3.4713 -1.1409 0.1391
C -2.4123 0.4757 1.0681
H 2.8758 0.2296 -1.6623
C 0.0775 1.2280 2.1436
N 2.3711 1.2669 1.9896
C -0.0636 0.5434 0.9617
H 2.9649 -1.2976 -0.7924
O -1.2021 0.1471 0.3801
H 1.4072 -0.8423 -3.3953
H -4.4989 0.1678 0.7379
SMILES: CCOc1cnnnc1OCC

15
C6H6FNO
H 3.2847 0.6265 0.0314
H 2.0459 -0.7561 1.6830
N 0.2058 -0.5023 0.7961
O -1.7921 -0.1321 -0.3056
C -0.4703 0.0474 -0.1893
H -2.2561 -0.5354 1.6792
C -2.3950 -0.9603 0.6880
C 1.5323 -0.2850 0.8566
F -0.5900 1.3748 -2.1418
C 0.1515 0.8446 -1.1654
H -3.4469 -0.9924 0.4283
H -1.9635 -1.9583 0.6686
H 1.9734 1.6793 -1.8618
C 2.2193 0.4822 -0.0593
C 1.5008 1.0672 -1.1081
SMILES: COc1ncccc1F

30
C9H19NO
H -2.8809 0.9894 1.6397
C 0.3078 -1.2362 0.8698
H 3.9077 0.1632 -0.1660
C 1.7504 -1.5552 0.4436
H 0.6293 0.7490 -1.7257
C 2.9140 0.5265 -0.4363
H 1.4688 1.1511 0.6778
H -0.3592 -2.0608 0.5881
C 2.0145 -0.6544 -0.7806
H -1.9215 -0.4088 2.1109
H -1.3161 1.7153 -1.5906
H -2.5557 2.1587 -0.4253
H 3.0225 1.1630 -1.3225
H -0.8528 2.4784 -0.0630
H 0.2183 -1.0793 1.9421
H 1.8537 -2.6088 0.1930
C 0.6125 -0.1852 -1.1661
H 0.1038 -0.9468 -1.7745
H -1.1980 1.2062 2.1423
C -2.3643 -0.5803 -0.5694
H 2.4795 -1.2056 -1.5988
H -2.1029 -0.6807 -1.6225
H 2.4543 -1.3265 1.2415
C -1.4398 0.4074 0.1487
N -0.0222 -0.0053 0.1419
H -3.3921 -0.2206 -0.5171
C -1.8833 0.5532 1.6017
O 2.4305 1.2883 0.6547
C -1.5418 1.7727 -0.5269
H -2.3368 -1.5678 -0.1103
SMILES: CC(C)(C)N1CC[C@H](CO)C1

43
C12H20ClN7O2S
N -0.8006 1.7013 -4.2724
C 1.2864 2.7098 -0.6611
H -1.3100 -4.6778 2.1666
C -1.2883 -3.5915 2.2513
H 2.1723 1.0627 -1.6544
H 1.5336 4.7405 -1.3309
C -1.4290 -0.8331 -0.2079
O -1.2780 -1.2696 -1.3451
H 1.9431 -3.4999 2.1388
H -1.7170 -3.4765 0.0972
H -0.8671 0.7105 -4.4657
H -1.5607 -1.1307 1.7902
C -1.0928 -3.0088 0.8562
H -0.6609 2.1986 -5.1400
H 2.4760 3.5362 -2.2359
N 0.1373 1.1857 -2.2182
N -1.6626 0.5342 -0.0026
C 1.5207 3.7369 -1.7517
H 0.2585 -3.8824 3.7665
H 0.4232 3.3777 2.7497
H 2.1278 2.7339 0.0385
C 1.0536 -2.8992 1.9599
S 0.2112 3.7400 -2.9912
H -2.2243 -3.2757 2.7106
Cl 1.9610 1.6142 -4.2380
H -0.2431 -2.2172 3.5777
N -1.2849 0.8538 2.3750
H 0.5433 -4.2998 0.3743
C 0.3974 -3.2447 0.6135
C 0.2301 1.9769 -3.3637
C -1.1114 1.2150 1.0793
N -0.6501 1.6978 3.1505
H -1.5498 1.0357 -0.8760
H 0.7730 -2.6591 -0.2231
N -1.4035 -1.5875 0.9032
H -0.1213 0.2192 -2.3975
C 1.1909 1.3041 -1.2307
H 1.3655 -1.8553 1.9709
H 0.9864 0.5882 -0.4360
N -0.0751 2.6006 2.3524
O 0.0981 3.1334 0.0441
C -0.0403 -3.1381 3.0313
C -0.3186 2.3402 1.0444
SMILES: N[C@]1(Cl)NC[C@H](Oc2[nH]nnc2NC(=O)NC2CCCC2)CS1

40
C13H25NSi
Si 1.5576 -0.2630 0.5824
C 2.1348 -1.3273 -0.8526
N -1.7684 -2.3087 -0.3422
H -0.2934 -1.4362 2.5900
C 2.2736 -0.9828 2.1580
H -1.5175 1.2852 2.0323
H 2.2131 2.1024 1.1254
C -0.3396 -0.0841 0.8596
C -0.8549 1.3620 -1.0022
H -1.3857 -3.3300 1.4208
C -1.5654 2.1523 -3.2714
C -0.7185 2.2647 0.2547
H 1.9648 -0.4095 3.0341
H 1.9729 -2.0194 2.3149
C -0.9405 -2.5190 0.8441
H -2.8531 2.0210 -1.6286
H 1.8615 -0.8969 -1.8168
H 0.0853 -2.8272 0.5920
C -1.8408 1.8757 -1.9970
H -2.3244 2.5199 -3.9467
H 1.7580 -2.3485 -0.8216
H 0.1951 1.6379 2.1687
H -1.8354 -3.1703 -0.8660
H 3.2261 -1.3743 -0.8134
H 3.4840 1.2129 0.2955
H -1.9008 -1.0017 2.0109
C -0.8834 -1.2509 1.6913
H -0.5672 2.0198 -3.6688
H -1.9937 -1.1170 -2.0359
H 0.1154 1.2610 -1.4987
C -1.2883 -1.2310 -1.2115
H -2.2665 0.1540 0.0182
C -0.5791 1.3128 1.4717
H 3.3638 -0.9560 2.1121
H 0.1284 2.9409 0.1576
C 2.4066 1.3916 0.3222
H 2.1326 1.8634 -0.6214
C -1.2460 0.0277 -0.3756
H -1.6089 2.8856 0.3583
H -0.3024 -1.4370 -1.6442
SMILES: C=C[C@H]1CC[C@@]2([Si](C)(C)C)CCNC[C@H]12